# Conformers (calculated, isolated molecules, atoms numbered as in the SMILES, hydrogens last, ±0.1 kcal/mol)

## CN(CF)[C@@H]1N(C)[C@@H](CCO)N(CNN)C[C@]1(N)F

conformer: shape, relative energy (kcal/mol)
1: C1-N2-C3-F4 -65°; C1-N2-C5-N6 82°; N6-C8-C9-C10 -167°; C8-C9-C10-O11 58°; C9-C10-O11-H34 67°; N2 on C5 equatorial; C7 on N6 axial; C9 on C8 axial; C13 on N12 axial; N18 on C17 equatorial; F19 on C17 axial, 0.00
2: C1-N2-C3-F4 -70°; C1-N2-C5-N6 -61°; N6-C8-C9-C10 -62°; C8-C9-C10-O11 -66°; C9-C10-O11-H34 173°, 1.81
3: C1-N2-C3-F4 -68°; C1-N2-C5-N6 -58°; N6-C8-C9-C10 -61°; C8-C9-C10-O11 87°; C9-C10-O11-H34 179°, 3.73
4: C1-N2-C3-F4 59°; C1-N2-C5-N6 -73°; N6-C8-C9-C10 -51°; C8-C9-C10-O11 -171°; C9-C10-O11-H34 -180°, 4.90
5: C1-N2-C3-F4 -64°; C1-N2-C5-N6 -139°; N6-C8-C9-C10 -60°; C8-C9-C10-O11 -72°; C9-C10-O11-H34 161°, 5.29

## CN(CF)[C@@H]1N(C)[C@H](CCO)N(CNN)C[C@]1(N)F

1: C1-N2-C3-F4 74°; C1-N2-C5-N6 58°; N6-C8-C9-C10 173°; C8-C9-C10-O11 70°; C9-C10-O11-H34 -37°; hydrogen bond O11-H···N12 1.95 Å, 0.00
2: C1-N2-C3-F4 73°; C1-N2-C5-N6 57°; N6-C8-C9-C10 170°; C8-C9-C10-O11 90°; C9-C10-O11-H34 -177°; N2 on C5 equatorial; C7 on N6 equatorial; C9 on C8 equatorial; C13 on N12 axial; N18 on C17 equatorial; F19 on C17 axial; hydrogen bond N15-H···N6 2.26 Å, 0.50
3: C1-N2-C3-F4 74°; C1-N2-C5-N6 58°; N6-C8-C9-C10 173°; C8-C9-C10-O11 -61°; C9-C10-O11-H34 -178°; hydrogen bond N15-H···N18 2.13 Å, 1.65
4: C1-N2-C3-F4 75°; C1-N2-C5-N6 61°; N6-C8-C9-C10 64°; C8-C9-C10-O11 60°; C9-C10-O11-H34 178°, 1.90
5: C1-N2-C3-F4 -86°; C1-N2-C5-N6 -110°; N6-C8-C9-C10 -178°; C8-C9-C10-O11 -178°; C9-C10-O11-H34 65°; N2 on C5 equatorial; C7 on N6 equatorial; C9 on C8 equatorial; C13 on N12 axial; N18 on C17 equatorial; F19 on C17 axial, 4.51

## C#Cc1cccc(/C=C/CS(C)(=O)=O)c1

1: C6-C7-C8-C9 5°; C8-C9-C10-S11 117°; C9-C10-S11-C12 -65°, 0.00
2: C6-C7-C8-C9 12°; C8-C9-C10-S11 116°; C9-C10-S11-C12 -66°, 0.00
3: C6-C7-C8-C9 -166°; C8-C9-C10-S11 117°; C9-C10-S11-C12 -66°, 0.14
4: C6-C7-C8-C9 -176°; C8-C9-C10-S11 116°; C9-C10-S11-C12 -63°, 0.14
5: C6-C7-C8-C9 163°; C8-C9-C10-S11 79°; C9-C10-S11-C12 54°, 1.33